Computed enthalpies of homolysis of Fc1ccc(CCOc2ccccc2)cc1 (isolated molecules, 298.15 K, ±3 kJ/mol):

bond,radicals formed,enthalpy of homolysis (kJ/mol)
C-O,[CH2]Cc1ccc(F)cc1 + [O]c1ccccc1,284
C-C,[CH2]c1ccc(F)cc1 + [CH2]Oc1ccccc1,319
C-H,Fc1ccc([CH]COc2ccccc2)cc1 + [H],376
C-H,Fc1ccc(C[CH]Oc2ccccc2)cc1 + [H],404
C-O,[O]CCc1ccc(F)cc1 + [c]1ccccc1,427
C-C,Fc1cc[c]cc1 + [CH2]COc1ccccc1,438
C-H,Fc1ccc(CCOc2c[c]ccc2)cc1 + [H],470
C-H,Fc1ccc(CCOc2[c]cccc2)cc1 + [H],471
C-H,Fc1c[c]c(CCOc2ccccc2)cc1 + [H],472
C-H,Fc1ccc(CCOc2cc[c]cc2)cc1 + [H],476
C-H,Fc1[c]cc(CCOc2ccccc2)cc1 + [H],482
C-F,[F] + [c]1ccc(CCOc2ccccc2)cc1,529